# Computed electron affinities of radicals (isolated molecules, 298.15 K, ±0.5 kcal/mol)

radical	anion	electron affinity (kcal/mol)
[C]#CCC(=O)N(C)COC	[C-]#CCC(=O)N(C)COC	78.0
C#C[CH]C(=O)N(C)COC	C#C[CH-]C(=O)N(C)COC	47.0
[C]#CCC(=O)N(C)COC(C)=O	[C-]#CCC(=O)N(C)COC(C)=O	79.0
C#C[CH]C(=O)N(C)COC(C)=O	C#C[CH-]C(=O)N(C)COC(C)=O	50.6
C#CCC(=O)N(C)COC([CH2])=O	C#CCC(=O)N(C)COC([CH2-])=O	53.5